Proton affinities, computed (isolated molecules, 298.15 K, from a machine-learned potential, ±0.6 kcal/mol)

CS(=O)(=O)c1cocc1C(F)(F)F:

ion formed                     atom  proton affinity (kcal/mol)
CS(=O)(=[OH+])c1cocc1C(F)(F)F  O     191.2

CS(=O)(=O)c1cocc1F:

ion formed              atom  proton affinity (kcal/mol)
CS(=O)(=[OH+])c1cocc1F  O     192.1

CS(=O)(=O)c1cocc1S(C)(=O)=O:

ion formed                       atom  proton affinity (kcal/mol)
CS(=O)(=O)c1cocc1S(C)(=O)=[OH+]  O     197.3